Calculated positions (Å), relaxed molecules. Atoms in no particular order

atom  x (Å)   y (Å)   z (Å)
O1    1.340   -1.466  -0.319
O2    0.167   -3.606  -0.483
F3    -1.842  0.374   3.222
C4    0.276   -0.485  -0.368
C5    0.714   0.689   -1.216
H6    0.891   0.287   1.519
H7    -1.266  1.410   -1.662
H8    -0.254  -4.236  -1.073
C9    -0.352  1.780   -1.188
C10   -0.662  2.213   0.241
P11   1.227   -2.719  -1.253
H12   -0.356  -0.958  1.624
H13   3.216   -3.308  -1.688
H14   -1.441  2.975   0.251
H15   0.903   0.346   -2.233
O16   2.590   -3.460  -0.975
C17   -0.028  -0.084  1.061
F18   -0.359  1.933   3.129
O19   0.920   -2.477  -2.656
F20   -2.389  2.338   2.533
H21   0.232   2.654   0.690
C22   -1.094  1.010   1.077
H23   -0.610  -0.948  -0.815
H24   1.651   1.074   -0.808
H25   -0.022  2.637   -1.774
C26   -1.419  1.414   2.493
H27   -2.029  0.611   0.672

Bonds of each atom but hydrogen, with their lengths:
O1: C4 1.448, P11 1.567
O2: H8 0.960, P11 1.582
F3: C26 1.339
C4: O1 1.448, C5 1.513, C17 1.515, H23 1.095
C5: C4 1.513, C9 1.526, H15 1.090, H24 1.092
C9: C5 1.526, H7 1.094, C10 1.525, H25 1.089
C10: C9 1.525, H14 1.090, H21 1.093, C22 1.527
P11: O1 1.567, O2 1.582, O16 1.576, O19 1.456
O16: P11 1.576, H13 0.961
C17: C4 1.515, H6 1.092, H12 1.090, C22 1.528
F18: C26 1.341
O19: P11 1.456
F20: C26 1.340
C22: C10 1.527, C17 1.528, C26 1.508, H27 1.094
C26: F3 1.339, F18 1.341, F20 1.340, C22 1.508

Double bond: P11=O19

SMILES: O=P(O)(O)O[C@@H]1CCC[C@H](C(F)(F)F)C1

Atoms in the order of the SMILES: O19, P11, O16, O2, O1, C4, C5, C9, C10, C22, C26, F3, F18, F20, C17

---

atom  x (Å)   y (Å)   z (Å)
H1    0.276   -2.282  4.607
C2    0.329   -3.254  2.747
C3    0.214   -0.015  -0.576
H4    -0.095  -1.229  3.131
C5    -1.011  0.599   -0.300
H6    -1.715  0.089   0.341
H7    0.582   -4.216  3.179
F8    0.017   4.106   -3.320
F9    -1.987  3.952   -2.539
C10   0.841   1.868   -1.956
C11   -1.306  1.835   -0.846
H12   1.552   2.363   -2.601
N13   -0.246  -1.963  0.749
C14   0.204   -3.243  1.253
C15   0.163   -2.196  3.537
F16   -0.421  4.791   -1.328
C17   0.552   -1.328  -0.008
C18   -0.379  2.467   -1.675
H19   1.537   -1.730  -0.275
C20   1.133   0.627   -1.404
H21   1.163   -3.543  0.808
H22   2.081   0.152   -1.619
H23   -2.253  2.312   -0.639
H24   -0.534  -3.993  0.958
C25   -0.693  3.829   -2.221

Bonds of each atom but hydrogen, with their lengths:
C2: H7 1.084, C14 1.499, C15 1.331
C3: C5 1.398, C17 1.470, C20 1.394
C5: C3 1.398, H6 1.080, C11 1.383
F8: C25 1.337
F9: C25 1.338
C10: H12 1.080, C18 1.388, C20 1.389
C11: C5 1.383, C18 1.395, H23 1.080
N13: C14 1.447, C17 1.270
C14: C2 1.499, N13 1.447, H21 1.099, H24 1.093
C15: H1 1.079, C2 1.331, H4 1.080
F16: C25 1.340
C17: C3 1.470, N13 1.270, H19 1.097
C18: C10 1.388, C11 1.395, C25 1.501
C20: C3 1.394, C10 1.389, H22 1.082
C25: F8 1.337, F9 1.338, F16 1.340, C18 1.501

Double bonds: C2=C15, N13=C17
Aromatic bonds: C3:C5, C3:C20, C5:C11, C10:C18, C10:C20, C11:C18

SMILES: C=CC/N=C/c1ccc(C(F)(F)F)cc1

Atoms in the order of the SMILES: C15, C2, C14, N13, C17, C3, C5, C11, C18, C25, F16, F9, F8, C10, C20